Tautomers, computed (gas phase, 298.15 K, ±0.7 kcal/mol):

tautomer A: tautomer B | ΔH (A to B) (kcal/mol) | ΔG (A to B) (kcal/mol)
- CC(=O)Nc1cccc(NCC(C)(C)C)c1: CC(O)=Nc1cccc(NCC(C)(C)C)c1 | 10.7 | 10.9
- CC(=O)Nc1cccc(NCC(C)(C)C)c1: C=C(O)Nc1cccc(NCC(C)(C)C)c1 | 24.6 | 25.0
- NC(Cc1ccccc1)C(=O)NCC(F)(F)F: NC(Cc1ccccc1)=C(O)NCC(F)(F)F | 25.2 | 25.1
- NC(Cc1ccccc1)C(=O)NCC(F)(F)F: NC(Cc1ccccc1)C(O)=NCC(F)(F)F | 12.0 | 12.2
- NC(Cc1ccccc1)C(=O)NCC(F)(F)F: NC(=Cc1ccccc1)C(O)NCC(F)(F)F | 24.0 | 23.9
- NC(Cc1ccccc1)C(=O)NCC(F)(F)F: N=C(Cc1ccccc1)C(O)NCC(F)(F)F | 20.6 | 20.4
- COC(=O)CC=CC(=O)CC=O: COC(=O)C=CCC(O)=CC=O | -3.3 | -1.9
- COC(=O)CC=CC(=O)CC=O: COC(O)=CC=CC(=O)CC=O | 17.3 | 17.7
- COC(=O)CC=CC(=O)CC=O: COC(=O)C=CCC(=O)C=CO | -3.8 | -2.6
- COC(=O)CC=CC(=O)CC=O: COC(=O)CC=CC(O)=CC=O | -4.7 | -3.4
- O=C(O)C1CCSN1: OC(O)=C1CCSN1 | 22.3 | 21.6